Computed positions (Å), a relaxed molecule. Atoms in the order of the SMILES, hydrogens last

atom,x (Å),y (Å),z (Å)
C1,0.230,0.964,-2.323
C2,-0.230,1.081,-1.079
C3,0.404,0.401,0.106
C4,1.050,1.402,1.060
C5,0.099,2.367,1.737
C6,0.732,3.552,2.414
O7,-1.102,2.191,1.749
N8,-0.529,-0.441,0.828
C9,-0.915,-1.658,0.354
C10,-0.398,-2.342,-0.686
C11,-0.925,-3.685,-0.958
N12,-0.379,-4.306,-2.056
O13,-1.761,-4.249,-0.270
H14,-0.247,1.467,-3.152
H15,1.100,0.357,-2.545
H16,-1.108,1.681,-0.871
H17,1.203,-0.248,-0.261
H18,1.571,0.862,1.857
H19,1.808,1.979,0.527
H20,-0.011,4.087,2.996
H21,1.552,3.228,3.055
H22,1.155,4.214,1.659
H23,-1.199,0.062,1.387
H24,-1.710,-2.135,0.914
H25,0.373,-1.939,-1.325
H26,-0.847,-5.140,-2.364
H27,0.083,-3.753,-2.754

Bonds of each atom but hydrogen, with their lengths:
C1: C2 1.331, H14 1.081, H15 1.084
C2: C1 1.331, C3 1.506, H16 1.084
C3: C2 1.506, C4 1.526, N8 1.449, H17 1.093
C4: C3 1.526, C5 1.515, H18 1.095, H19 1.092
C5: C4 1.515, C6 1.504, O7 1.214
C6: C5 1.504, H20 1.085, H21 1.090, H22 1.090
O7: C5 1.214
N8: C3 1.449, C9 1.362, H23 1.007
C9: N8 1.362, C10 1.348, H24 1.083
C10: C9 1.348, C11 1.468, H25 1.079
C11: C10 1.468, N12 1.375, O13 1.221
N12: C11 1.375, H26 1.005, H27 1.003
O13: C11 1.221

Double bonds: C1=C2, C5=O7, C9=C10, C11=O13

C3 [C@@H]: H17, C4, N8 clockwise seen from C2
C9=C10 E: N8 and C11 on opposite sides

SMILES: C=C[C@@H](CC(C)=O)N/C=C/C(N)=O